A relaxed molecule, calculated positions (Å). Atoms in no particular order

15
C5H8ClN
C 1.678 2.072 -1.479
H -0.789 -1.709 -1.282
H -1.367 -0.293 2.038
H -1.281 0.462 -0.315
Cl -2.504 -1.907 0.781
N -0.019 -1.152 -0.935
C 1.240 1.441 -0.550
H 2.078 2.635 -2.285
H 0.373 -0.650 -1.721
H -0.326 -1.681 1.619
H 1.449 -0.007 0.944
C 0.677 0.648 0.539
C -1.056 -0.967 1.246
C -0.498 -0.208 0.062
H 0.347 1.315 1.338

SMILES: C#CC[C@@H](N)CCl